**Computed conformers of CC(C)(C)[C@@H]1CCC=C[C@H]1CCO (isolated molecules, atoms numbered as in the SMILES, hydrogens last, ±0.1 kcal/mol)**

| conformer | shape | ΔE (kcal/mol) |
| --- | --- | --- |
| 1 | C1-C2-C5-C6 -41°; C9-C10-C11-C12 -159°; C10-C11-C12-O13 61°; C11-C12-O13-H35 65° | 0.00 |
| 2 | C1-C2-C5-C6 -41°; C9-C10-C11-C12 -53°; C10-C11-C12-O13 -56°; C11-C12-O13-H35 -178° | 0.27 |
| 3 | C1-C2-C5-C6 81°; C9-C10-C11-C12 -158°; C10-C11-C12-O13 178°; C11-C12-O13-H35 61° | 1.01 |
| 4 | C1-C2-C5-C6 82°; C9-C10-C11-C12 -56°; C10-C11-C12-O13 -173°; C11-C12-O13-H35 -177° | 1.18 |
| 5 | C1-C2-C5-C6 81°; C9-C10-C11-C12 -154°; C10-C11-C12-O13 -70°; C11-C12-O13-H35 -180° | 1.48 |